## Conformers (computed, gas phase, atoms numbered as in the SMILES, hydrogens last, machine-learned potential, ±0.1 kcal/mol)

### CP(C)[C@@]1(NS(=O)(=O)[C@H]2OCCS2)SC[C@@H](S)CN[C@H]1CN

conformer: shape | energy above the lowest (kcal/mol)
- 1: C1-P2-C4-N5 -52°; P2-C4-N5-S6 -161°; C4-N5-S6-O7 57°; N5-S6-C9-O10 78°; C15-C16-S17-H38 -162° | 0.00
- 2: C1-P2-C4-N5 13°; P2-C4-N5-S6 76°; C4-N5-S6-O7 -158°; N5-S6-C9-O10 53°; C15-C16-S17-H38 66°; hydrogen bond N5-H···N22 1.88 Å | 0.20
- 3: C1-P2-C4-N5 31°; P2-C4-N5-S6 168°; C4-N5-S6-O7 164°; N5-S6-C9-O10 -166°; C15-C16-S17-H38 -177° | 1.90
- 4: C1-P2-C4-N5 -57°; P2-C4-N5-S6 165°; C4-N5-S6-O7 21°; N5-S6-C9-O10 -176°; C15-C16-S17-H38 68°; hydrogen bond N19-H···O7 2.04 Å | 3.95
- 5: C1-P2-C4-N5 -41°; P2-C4-N5-S6 -66°; C4-N5-S6-O7 -5°; N5-S6-C9-O10 -172°; C15-C16-S17-H38 -58° | 4.36

### CP(C)[C@@]1(NS(=O)(=O)c2ccccc2)CCCCC[C@H]1NO

- 1: C1-P2-C4-N5 16°; P2-C4-N5-S6 87°; C4-N5-S6-O7 -33°; N5-S6-C9-C10 -120°; C19-C20-N21-O22 -173°; hydrogen bond N5-H···O22 1.94 Å | 0.00
- 2: C1-P2-C4-N5 -82°; P2-C4-N5-S6 83°; C4-N5-S6-O7 -30°; N5-S6-C9-C10 69°; C19-C20-N21-O22 -153°; hydrogen bond N5-H···O22 1.95 Å | 1.30
- 3: C1-P2-C4-N5 180°; P2-C4-N5-S6 160°; C4-N5-S6-O7 160°; N5-S6-C9-C10 128°; C19-C20-N21-O22 -171°; hydrogen bond N5-H···O22 2.14 Å | 3.83
- 4: C1-P2-C4-N5 -61°; P2-C4-N5-S6 -177°; C4-N5-S6-O7 -11°; N5-S6-C9-C10 -116°; C19-C20-N21-O22 -138° | 4.28
- 5: C1-P2-C4-N5 -69°; P2-C4-N5-S6 -165°; C4-N5-S6-O7 -23°; N5-S6-C9-C10 -113°; C19-C20-N21-O22 56° | 5.73